Relaxed molecules, calculated positions (Å). Atoms in the order of the SMILES, hydrogens last

Positions:
C1 -0.976 -1.402 -0.456
N2 0.252 -0.638 -0.470
C3 0.903 -0.354 -1.628
O4 1.851 0.399 -1.719
C5 0.628 0.082 0.712
C6 -0.199 1.334 0.908
O7 -1.086 1.707 0.191
O8 0.186 1.987 2.020
H9 -1.124 -1.850 -1.435
H10 -1.829 -0.761 -0.233
H11 -0.918 -2.199 0.285
H12 0.493 -0.904 -2.486
H13 0.518 -0.548 1.595
H14 1.672 0.378 0.629
H15 -0.369 2.774 2.084

Bonds of each atom but hydrogen, with their lengths:
C1: N2 1.446, H9 1.087, H10 1.090, H11 1.090
N2: C1 1.446, C3 1.358, C5 1.434
C3: N2 1.358, O4 1.214, H12 1.099
O4: C3 1.214
C5: N2 1.434, C6 1.513, H13 1.090, H14 1.088
C6: C5 1.513, O7 1.200, O8 1.346
O7: C6 1.200
O8: C6 1.346, H15 0.965

Double bonds: C3=O4, C6=O7

SMILES: CN(C=O)CC(=O)O

---

Positions:
C1 -2.300 -0.482 -0.588
C2 -1.298 0.038 0.124
C3 -1.437 1.305 0.914
C4 0.035 -0.645 0.116
Br5 0.391 -1.388 1.913
C6 1.187 0.261 -0.282
C7 2.511 -0.452 -0.453
Cl8 2.436 -1.654 -1.776
H9 -3.268 -0.002 -0.622
H10 -2.175 -1.397 -1.150
H11 -0.825 2.102 0.491
H12 -1.114 1.153 1.944
H13 -2.472 1.639 0.919
H14 0.005 -1.524 -0.521
H15 0.914 0.744 -1.224
H16 1.318 1.044 0.469
H17 2.795 -0.992 0.445
H18 3.296 0.249 -0.720

Bonds of each atom but hydrogen, with their lengths:
C1: C2 1.335, H9 1.081, H10 1.081
C2: C1 1.335, C3 1.500, C4 1.498
C3: C2 1.500, H11 1.090, H12 1.090, H13 1.088
C4: C2 1.498, Br5 1.977, C6 1.519, H14 1.086
Br5: C4 1.977
C6: C4 1.519, C7 1.513, H15 1.093, H16 1.093
C7: C6 1.513, Cl8 1.789, H17 1.086, H18 1.086
Cl8: C7 1.789

Double bond: C1=C2

SMILES: C=C(C)[C@H](Br)CCCl